Computed enthalpies of isomers (isolated molecules, 298.15 K)

**C9H13NO3 (±1 kJ/mol)**

isomer: relative enthalpy (kJ/mol)
- OC[C@@H](O)[C@@H](O)Cc1ccncc1: 4.9
- OC[C@@H](O)[C@H](O)Cc1ccncc1: 0.0

**C8H11NO2 (±0.9 kJ/mol)**

- CO/C=C/C=C\C=C/C(N)=O: 10.7
- CO/C=C/C=C\C=C\C(N)=O: 0.0

**C7H13FSi (±1.7 kJ/mol)**

- C[Si](C)(C)C1=C[C@@H]1CF: 74.5
- FC[C@@H]1CCC=C[C@H]1[SiH3]: 21.1
- C[Si](C)(C)[C@@H]1C=C(F)C1: 0.0

**C17H23N5OS (±1.4 kJ/mol)**

- C#CN(C(=O)c1cc[nH]c1)[C@@]12NC[C@@H]3CCNCC[C@H]3[C@H]1NCS2: 36.0
- C#CN(C(=O)c1cc[nH]c1)[C@@]12NC[C@@H]3CCNCC[C@@H]3[C@H]1NCS2: 20.6
- C#CN(C(=O)c1cc[nH]c1)[C@@]12NC[C@@H]3CCNCC[C@H]3[C@@H]1NCS2: 0.3
- C#CN(C(=O)c1cc[nH]c1)[C@@]12NC[C@H]3CCNCC[C@@H]3[C@@H]1NCS2: 0.0

**C14H16 (±1 kJ/mol)**

- CC/C=C/C=C\C=C/c1ccccc1: 16.4
- CC/C=C/C=C/C=C\c1ccccc1: 9.9
- CC/C=C/C=C\C=C\c1ccccc1: 5.9
- CC/C=C/C=C/C=C/c1ccccc1: 0.0

**C10H15ClO4 (±1 kJ/mol)**

- COC(=O)[C@@H]1CC[C@@H](OC(C)=O)[C@H](Cl)C1: 4.0
- COC(=O)[C@@H]1CC[C@H](OC(C)=O)[C@H](Cl)C1: 3.6
- COC(=O)[C@@H]1CC[C@H](OC(C)=O)[C@@H](Cl)C1: 0.7
- COC(=O)[C@@H]1CC[C@@H](OC(C)=O)[C@@H](Cl)C1: 0.0

**C4H5NO3 (±0.8 kJ/mol)**

- NC(=O)/C=C\C(=O)O: 6.2
- NC(=O)/C=C/C(=O)O: 0.0

**C7H14N2O2 (±0.9 kJ/mol)**

- CC(=O)N/C=C/[C@@H](O)N(C)C: 14.1
- CC(=O)N/C=C\[C@@H](O)N(C)C: 0.0